Tautomeric equilibria (calculated, gas phase, 298.15 K, ±0.3 to 0.7 kcal/mol):

tautomer A: tautomer B; ΔH (A to B) (kcal/mol); ΔG (A to B) (kcal/mol); B at equilibrium (%)
NC(OCCOC1CCCCC1)c1nn[nH]n1: NC(OCCOC1CCCCC1)c1nnn[nH]1; -4.0; -3.5; >99
NC1(CN=O)CC1: NC1(C=NO)CC1; -16.8; -16.5; >99
NC1(CSc2c[nH]cn2)OCCC1=CO: NC1(CSc2cnc[nH]2)OCCC1C=O; -5.0; -5.5; >99
NC1(CSc2c[nH]cn2)OCCC1C=O: NC1(CSc2cnc[nH]2)OCCC1C=O; -1.2; -0.9; 81
NC1(CSc2cnc[nH]2)OCCC1=CO: NC1(CSc2cnc[nH]2)OCCC1C=O; -2.6; -3.5; >99